# Calculated conformers (isolated molecules, atoms numbered as in the SMILES, hydrogens last, from a machine-learned potential, ±0.1 kcal/mol)

## FC(F)/C=C/C=C\C=C/c1ccncc1

conformer	shape	relative energy (kcal/mol)
1	F1-C2-C4-C5 -122°; C4-C5-C6-C7 -179°; C6-C7-C8-C9 -173°; C8-C9-C10-C11 -143°	0.00
2	F1-C2-C4-C5 -121°; C4-C5-C6-C7 -37°; C6-C7-C8-C9 168°; C8-C9-C10-C11 -36°	2.21
3	F1-C2-C4-C5 131°; C4-C5-C6-C7 -162°; C6-C7-C8-C9 47°; C8-C9-C10-C11 44°	2.49
4	F1-C2-C4-C5 -8°; C4-C5-C6-C7 166°; C6-C7-C8-C9 -48°; C8-C9-C10-C11 -43°	2.51
5	F1-C2-C4-C5 125°; C4-C5-C6-C7 172°; C6-C7-C8-C9 -50°; C8-C9-C10-C11 -42°	3.21

## FC(F)/C=C/C=C\C=C\c1ccncc1

conformer	shape	relative energy (kcal/mol)
1	F1-C2-C4-C5 -121°; C4-C5-C6-C7 179°; C6-C7-C8-C9 -179°; C8-C9-C10-C11 -174°	0.00
2	F1-C2-C4-C5 -124°; C4-C5-C6-C7 42°; C6-C7-C8-C9 -176°; C8-C9-C10-C11 -179°	2.54
3	F1-C2-C4-C5 -119°; C4-C5-C6-C7 -41°; C6-C7-C8-C9 174°; C8-C9-C10-C11 6°	2.56
4	F1-C2-C4-C5 -122°; C4-C5-C6-C7 173°; C6-C7-C8-C9 -40°; C8-C9-C10-C11 -12°	3.10
5	F1-C2-C4-C5 6°; C4-C5-C6-C7 171°; C6-C7-C8-C9 -39°; C8-C9-C10-C11 170°	3.64

## c1ccc(CNc2nccc3ncnnc23)cc1

conformer	shape	relative energy (kcal/mol)
1	C3-C4-C5-N6 -105°; C4-C5-N6-C7 -94°; C5-N6-C7-N8 -7°	0.00
2	C3-C4-C5-N6 -92°; C4-C5-N6-C7 -86°; C5-N6-C7-N8 -9°	0.00
3	C3-C4-C5-N6 -84°; C4-C5-N6-C7 -82°; C5-N6-C7-N8 -10°	0.05
4	C3-C4-C5-N6 -123°; C4-C5-N6-C7 -102°; C5-N6-C7-N8 -3°	0.08
5	C3-C4-C5-N6 -76°; C4-C5-N6-C7 177°; C5-N6-C7-N8 -1°	0.27

## CCC/C=C\CCN

conformer	shape	relative energy (kcal/mol)
1	C1-C2-C3-C4 -68°; C2-C3-C4-C5 109°; C4-C5-C6-C7 106°; C5-C6-C7-N8 -66°; C6-C7-N8-H22 60°	0.00
2	C1-C2-C3-C4 -176°; C2-C3-C4-C5 -106°; C4-C5-C6-C7 -106°; C5-C6-C7-N8 66°; C6-C7-N8-H22 -60°	0.09
3	C1-C2-C3-C4 -67°; C2-C3-C4-C5 109°; C4-C5-C6-C7 107°; C5-C6-C7-N8 -64°; C6-C7-N8-H22 -63°	0.25
4	C1-C2-C3-C4 -66°; C2-C3-C4-C5 129°; C4-C5-C6-C7 -121°; C5-C6-C7-N8 64°; C6-C7-N8-H22 -54°	0.38
5	C1-C2-C3-C4 -62°; C2-C3-C4-C5 -98°; C4-C5-C6-C7 -109°; C5-C6-C7-N8 64°; C6-C7-N8-H22 -54°	0.92

## CC(=O)CC/C(O)=C/[Si](C)(C)C

conformer	shape	relative energy (kcal/mol)
1	C1-C2-C4-C5 -166°; C2-C4-C5-C6 -80°; C4-C5-C6-O7 68°; C5-C6-O7-H20 -4°; C6-C8-Si9-C10 -60°; hydrogen bond O7-H···O3 1.82 Å	0.00
2	C1-C2-C4-C5 173°; C2-C4-C5-C6 78°; C4-C5-C6-O7 -71°; C5-C6-O7-H20 5°; C6-C8-Si9-C10 178°; hydrogen bond O7-H···O3 1.84 Å	0.05
3	C1-C2-C4-C5 -175°; C2-C4-C5-C6 -179°; C4-C5-C6-O7 -62°; C5-C6-O7-H20 -179°; C6-C8-Si9-C10 -58°	3.83
4	C1-C2-C4-C5 109°; C2-C4-C5-C6 -63°; C4-C5-C6-O7 -67°; C5-C6-O7-H20 -180°; C6-C8-Si9-C10 177°	3.97
5	C1-C2-C4-C5 180°; C2-C4-C5-C6 180°; C4-C5-C6-O7 -180°; C5-C6-O7-H20 0°; C6-C8-Si9-C10 -61°	4.02

## C[C@H]1CCCC[C@H]2C[C@@H]2N1

conformer	shape	relative energy (kcal/mol)
1	differs in other angles	0.00
2	differs in other angles	1.59
3	differs in other angles	2.50
4	differs in other angles	4.02